Reaction enthalpies from bond strengths (computed, isolated molecules, 298.15 K, bond dissociation enthalpies in kcal/mol, ±0.6 kcal/mol):

(4-cyanophenyl)benzene, N#Cc1ccc(-c2ccccc2)cc1 + hydrogen, [H][H] -> hydrogen cyanide, C#N + biphenyl, c1ccc(-c2ccccc2)cc1
Broken: C-C in (4-cyanophenyl)benzene, N#Cc1ccc(-c2ccccc2)cc1 134.3, H-H in hydrogen, [H][H] 104.1
Formed: C-H in hydrogen cyanide, C#N 126.3, C-H in biphenyl, c1ccc(-c2ccccc2)cc1 113.0
ΔH = 238.4 - 239.3 = -0.9 kcal/mol